Tautomers, calculated (isolated molecules, 298.15 K, machine-learned potential, ±0.6 kcal/mol):

| tautomer A | tautomer B | ΔH (A to B) (kcal/mol) | ΔG (A to B) (kcal/mol) |
| --- | --- | --- | --- |
| CC(C)(C)c1cccnc1C(=N)O | CC(C)(C)c1cccnc1C(N)=O | -12.3 | -12.9 |
| CC(C)c1cccc(N=C(O)CS)c1 | CC(C)c1cccc(NC(=O)CS)c1 | -12.1 | -12.3 |
| CC(C)c1cccc(NC(O)=CS)c1 | CC(C)c1cccc(NC(=O)CS)c1 | -19.5 | -19.7 |
| CC(C)c1cccc(NC(O)C=S)c1 | CC(C)c1cccc(NC(=O)CS)c1 | -28.2 | -28.5 |
| C=C(O)c1coc(-c2ccccc2)n1 | CC(=O)c1coc(-c2ccccc2)n1 | -10.8 | -11.6 |
| CC(O)=CC(C)(C)N(C)C | CC(=O)CC(C)(C)N(C)C | -3.1 | -3.8 |
| C=C(O)CC(C)(C)N(C)C | CC(=O)CC(C)(C)N(C)C | -6.6 | -7.7 |
| C=C(O)N1CCN(SC)CC1 | CSN1CCN(C(C)=O)CC1 | -23.3 | -23.6 |
| NC(O)=C1CCN([N+](=O)[O-])CC1 | NC(=O)C1CCN([N+](=O)[O-])CC1 | -23.0 | -23.0 |
| N=C(O)C1CCN([N+](=O)[O-])CC1 | NC(=O)C1CCN([N+](=O)[O-])CC1 | -12.0 | -11.8 |